**Computed proton affinities (isolated molecules, 298.15 K, from a machine-learned potential, ±2 kJ/mol)**

CN(C)COC(=O)NCF:

ion formed: atom | proton affinity (kJ/mol)
- C[NH+](C)COC(=O)NCF: N | 947.2

CCc1ccc(C=O)[nH]1:

- CCc1ccc(C=[OH+])[nH]1: O | 902.7